# Calculated tautomeric equilibria (isolated molecules, 298.15 K, machine-learned potential, ±0.4 kcal/mol)

| tautomer A | tautomer B | ΔH (A to B) (kcal/mol) | ΔG (A to B) (kcal/mol) | B at equilibrium (%) |
| --- | --- | --- | --- | --- |
| C=NOC(C)=O | C=NOC(=C)O | 22.1 | 22.2 | <1 |
| O=CC1CC(=O)N1 | O=CC1C=C(O)N1 | 29.6 | 30.2 | <1 |
| O=CC1CC(=O)N1 | O=C1CC(=CO)N1 | 8.4 | 7.8 | <1 |
| O=CC1CC(=O)N1 | OC=C1CC(O)=N1 | 22.5 | 23.1 | <1 |
| O=CC1CC(=O)N1 | OC=C1C=C(O)N1 | 39.7 | 40.1 | <1 |
| CC(CS)CC(N)=O | CC(C=C(N)O)CS | 24.8 | 24.5 | <1 |
| CC(CS)CC(N)=O | CC(CS)CC(=N)O | 11.8 | 12.0 | <1 |
| [N-]=[N+]=CCCC(=O)O | [N-]=[N+]=CCC=C(O)O | 26.1 | 25.5 | <1 |
| CC(CC=O)N[N+](=O)[O-] | CC(C=CO)N[N+](=O)[O-] | 7.0 | 7.4 | <1 |
| C=Cc1cc(O)n[nH]1 | CC=C1CC(=O)N=N1 | 14.2 | 13.9 | <1 |
| C=Cc1cc(O)n[nH]1 | C=Cc1cc(=O)[nH][nH]1 | 5.9 | 6.4 | <1 |
| C=Cc1cc(O)n[nH]1 | C=CC1=NNC(=O)C1 | -1.6 | -1.5 | 93 |
| C=Cc1cc(O)n[nH]1 | C=Cc1cc(O)[nH]n1 | 3.0 | 3.0 | <1 |